**Computed reaction energies (gas phase, 298.15 K, ±3 kJ/mol)**

| reaction | ΔH (kJ/mol) | ΔG (kJ/mol) |
| --- | --- | --- |
| COOc1ccc(-c2ccccc2)cc1 + hydrogen, [H][H] -> methanol, CO + Oc1ccc(-c2ccccc2)cc1 | -295.4 | -310.4 |
| CNC(=O)OCNC(C)=O + water, O -> CC(=O)NCO + CNC(=O)O | 11.8 | 6.0 |
| CC=C=CCF + methane, C -> C=C=CC + CCF | 10.1 | 3.9 |
| C=Cc1cccc(NCC)c1 + water, O -> CCNc1cccc(CCO)c1 | -32.6 | 15.4 |
| CC(=O)Oc1cccc(NCO)c1 + methane, C -> ethane, CC + O=COc1cccc(NCO)c1 | 43.1 | 42.2 |
| NS(=O)(=O)C1CC2CCCCC2CCO1 + chlorine, ClCl -> NS(=O)(=O)C1CC2C(Cl)CCCC2CCO1 + hydrogen chloride, Cl | -122.6 | -119.0 |
| C=CN1CCOC(S)C1 + hydrogen chloride, Cl -> CC(Cl)N1CCOC(S)C1 | -69.3 | -26.4 |